# Conformers (computed, gas phase, atoms numbered as in the SMILES, hydrogens last, ±0.1 kcal/mol)

## CS(=O)(=O)[C@@]12C[C@@H](C(F)F)CCO[C@@H]1C2

conformer: shape, energy above the lowest (kcal/mol)
1: C1-S2-C5-C6 63°; C6-C7-C8-F9 55°, 0.00
2: C1-S2-C5-C6 -68°; C6-C7-C8-F9 -177°, 0.97
3: C1-S2-C5-C6 -72°; C6-C7-C8-F9 -180°, 0.98
4: C1-S2-C5-C6 -68°; C6-C7-C8-F9 -60°, 1.68
5: C1-S2-C5-C6 72°; C6-C7-C8-F9 58°, 2.12

## CS(=O)(=O)[C@@]12C[C@@H](C(F)F)CCO[C@H]1C2

1: C1-S2-C5-C6 83°; C6-C7-C8-F9 -170°, 0.00
2: C1-S2-C5-C6 -143°; C6-C7-C8-F9 -172°, 1.08
3: C1-S2-C5-C6 77°; C6-C7-C8-F9 64°, 1.32
4: C1-S2-C5-C6 77°; C6-C7-C8-F9 -161°, 2.41
5: C1-S2-C5-C6 -143°; C6-C7-C8-F9 74°, 3.07

## CS(=O)(=O)[C@@]12C[C@@H](C(N)=O)C[C@H]1C[C@H](/C=N/O)C[C@@H]2OC1(O)CC1

1: C1-S2-C5-C6 49°; C6-C7-C8-N9 164°; C7-C8-N9-H31 -23°; C13-C14-C15-N16 121°; C15-N16-O17-H40 179°, 0.00
2: C1-S2-C5-C6 56°; C6-C7-C8-N9 59°; C7-C8-N9-H31 174°; C13-C14-C15-N16 -5°; C15-N16-O17-H40 -178°; hydrogen bond N9-H···O3 1.97 Å, 0.85
3: C1-S2-C5-C6 83°; C6-C7-C8-N9 -43°; C7-C8-N9-H31 21°; C13-C14-C15-N16 154°; C15-N16-O17-H40 172°; S2 on C5 axial; C6 on C5 equatorial; C11 on C12 equatorial; C15 on C14 axial; O20 on C19 axial, 2.98
4: C1-S2-C5-C6 48°; C6-C7-C8-N9 165°; C7-C8-N9-H31 -173°; C13-C14-C15-N16 121°; C15-N16-O17-H40 180°, 3.53
5: C1-S2-C5-C6 47°; C6-C7-C8-N9 165°; C7-C8-N9-H31 -172°; C13-C14-C15-N16 120°; C15-N16-O17-H40 179°, 4.03

## CS(=O)(=O)[C@@]12C[C@@H](C(N)=O)C[C@H]1C[C@H](/C=N/O)C[C@H]2OC1(O)CC1

1: C1-S2-C5-C6 49°; C6-C7-C8-N9 164°; C7-C8-N9-H31 -24°; C13-C14-C15-N16 -116°; C15-N16-O17-H40 177°; S2 on C5 axial; C6 on C5 equatorial; C11 on C12 equatorial; C15 on C14 axial; O20 on C19 equatorial, 0.00
2: C1-S2-C5-C6 49°; C6-C7-C8-N9 164°; C7-C8-N9-H31 -172°; C13-C14-C15-N16 3°; C15-N16-O17-H40 -179°; S2 on C5 axial; C6 on C5 equatorial; C11 on C12 equatorial; C15 on C14 axial; O20 on C19 equatorial, 0.49
3: C1-S2-C5-C6 65°; C6-C7-C8-N9 58°; C7-C8-N9-H31 175°; C13-C14-C15-N16 1°; C15-N16-O17-H40 -179°; S2 on C5 axial; C6 on C5 equatorial; C11 on C12 equatorial; C15 on C14 axial; O20 on C19 equatorial; hydrogen bond N9-H···O4 1.95 Å, 0.73
4: C1-S2-C5-C6 174°; C6-C7-C8-N9 63°; C7-C8-N9-H31 0°; C13-C14-C15-N16 118°; C15-N16-O17-H40 180°; hydrogen bond N9-H···O4 2.01 Å; hydrogen bond O22-H···O3 1.90 Å, 4.65

## CS(=O)(=O)[C@@]12C[C@H](C(N)=O)C[C@@H]1C[C@@H](/C=N/O)C[C@H]2OC1(O)CC1

1: C1-S2-C5-C6 56°; C6-C7-C8-N9 -34°; C7-C8-N9-H31 -178°; C13-C14-C15-N16 126°; C15-N16-O17-H40 178°; S2 on C5 axial; C6 on C5 equatorial; C11 on C12 axial; C15 on C14 equatorial; O20 on C19 equatorial; hydrogen bond N9-H···O22 2.05 Å, 0.00
2: C1-S2-C5-C6 172°; C6-C7-C8-N9 127°; C7-C8-N9-H31 -3°; C13-C14-C15-N16 108°; C15-N16-O17-H40 -178°; hydrogen bond O22-H···O3 1.92 Å, 0.41
3: C1-S2-C5-C6 173°; C6-C7-C8-N9 138°; C7-C8-N9-H31 -7°; C13-C14-C15-N16 5°; C15-N16-O17-H40 178°; hydrogen bond O22-H···O4 1.91 Å, 1.16
4: C1-S2-C5-C6 64°; C6-C7-C8-N9 146°; C7-C8-N9-H31 175°; C13-C14-C15-N16 -118°; C15-N16-O17-H40 180°; hydrogen bond O22-H···O4 1.98 Å, 2.15
5: C1-S2-C5-C6 -176°; C6-C7-C8-N9 116°; C7-C8-N9-H31 -176°; C13-C14-C15-N16 -117°; C15-N16-O17-H40 180°; S2 on C5 axial; C6 on C5 equatorial; C11 on C12 axial; C15 on C14 equatorial; O20 on C19 equatorial; hydrogen bond O22-H···O3 1.92 Å, 4.33

## CS(=O)(=O)[C@@]12C[C@@H]1CC[C@@H](/C=N\O)S2

1: C1-S2-C5-C6 92°; C9-C10-C11-N12 -106°; C11-N12-O13-H27 -179°, 0.00
2: C1-S2-C5-C6 94°; C9-C10-C11-N12 -113°; C11-N12-O13-H27 -179°, 0.01
3: C1-S2-C5-C6 93°; C9-C10-C11-N12 -121°; C11-N12-O13-H27 -180°, 0.03
4: C1-S2-C5-C6 94°; C9-C10-C11-N12 -79°; C11-N12-O13-H27 -177°, 0.88
5: C1-S2-C5-C6 -152°; C9-C10-C11-N12 -82°; C11-N12-O13-H27 -177°, 2.27